**Geometry, calculated (gas phase, Å, at the energy minimum)**

50
C18H27NO4
H -1.3598 2.4693 1.0604
H 2.2895 0.2911 -3.9312
C 0.6233 -2.7151 1.5457
C 0.0779 1.6818 -0.2625
H 0.8483 -0.6115 1.4577
H 0.1707 1.8829 -4.1952
H -3.7249 -4.5877 2.2689
C 2.3320 4.4033 -2.2279
O -2.6912 -2.4517 3.5007
C 0.2374 -1.2586 -0.4842
C 0.7014 -2.8335 3.0536
H -2.1675 0.2264 0.0516
H -2.4818 -2.1656 0.3791
C 0.1579 -1.3483 1.0470
C -2.8998 -2.6333 2.3114
H 2.9389 5.1043 -1.6719
C -0.7711 1.5510 1.0010
C 0.7774 2.5925 -3.6471
H 1.0902 -3.8213 3.3169
H 0.9697 5.9015 -2.9422
H -0.5023 1.4212 -1.1512
H 0.3888 2.7205 -0.3756
O 1.1693 -0.1196 -2.3132
C -1.7532 0.3778 1.0536
C 0.4463 3.9418 -3.6503
H -0.4133 4.2856 -4.2087
H 2.3078 -0.6781 -0.7025
H -0.7044 -0.9339 -0.9305
C 1.3117 -0.2806 -0.9261
C 2.1997 0.6636 -2.9112
H 3.1474 0.4893 -2.3943
H -2.6014 0.6468 1.6854
H -0.2879 -2.7263 3.5025
H 0.4686 -2.2277 -0.9279
O 1.5803 -1.8134 3.5249
H -0.1121 1.5523 1.8721
O 1.2936 0.9375 -0.2313
C 1.2250 4.8513 -2.9398
H 1.5533 -1.8155 4.4822
C 1.8810 2.1347 -2.9280
H -3.9956 -3.7026 0.7542
C -1.2207 -0.9568 1.5882
H 3.4994 2.6978 -1.6441
C -3.9454 -3.6142 1.8374
H 1.6158 -2.9087 1.1302
N -2.2192 -1.9851 1.3322
C 2.6547 3.0499 -2.2213
H -1.1526 -0.8908 2.6732
H -4.9135 -3.2948 2.2168
H -0.0396 -3.4995 1.1713

Structure: CC(=O)N[C@@H]1CCCO[C@H](OCc2ccccc2)C[C@@H]1CCO

50
C18H27NO4
H -1.0930 -2.9390 0.8804
C -4.2118 4.3731 1.2268
C 2.0212 -4.0202 -1.8138
H 2.5283 -6.0169 -1.3093
C -1.7370 -2.9710 -1.1390
H 2.9731 -0.7234 -2.1477
H -0.2657 3.4809 0.1302
H -2.8611 6.0223 3.8588
C 2.3265 1.0667 0.6784
C -2.9291 5.3637 3.0045
C -4.1303 5.2323 2.3195
H -0.5639 -3.3848 -2.6366
H -1.0682 -0.2850 -1.2019
C 3.0475 -5.0923 -1.5481
H 0.0096 -3.7783 -0.1839
H 3.0684 -0.9312 0.5950
H -1.4631 -0.5499 0.4853
O -1.3136 -2.7925 -2.4753
C -0.6189 -2.8902 -0.1041
H -5.1460 4.2634 0.6942
H 0.3947 1.4908 -0.6534
H 0.8040 -1.5918 0.8031
H 2.9057 -2.8427 -0.4303
C 0.2618 -1.6301 -0.1456
H -0.8817 4.7296 3.1408
H 0.1026 3.0560 1.8109
H -2.2462 -3.9332 -1.0178
C 2.2419 -0.4835 -1.3750
C -1.8866 3.7836 1.5017
H -3.1579 2.9798 -0.0233
H 0.8064 -1.8233 -2.2168
C -1.8135 4.6373 2.5978
N 2.1563 -2.8838 -1.0985
H 3.7333 -4.8415 -0.7417
H 1.6736 0.3630 -1.7606
H -2.4778 -2.1935 -0.9536
H 3.6143 -5.2572 -2.4621
O -1.0446 1.6867 0.7682
H -4.9997 5.7905 2.6367
H 2.9203 1.3002 1.5615
C 2.9723 -0.0804 -0.0851
C -0.0115 0.9385 0.2042
C -0.6332 -0.3924 -0.2062
O 1.0239 0.7863 1.1540
O 1.1289 -4.1955 -2.6369
H 2.3028 1.9596 0.0420
C -3.0957 3.6549 0.8185
C -0.6739 3.0282 1.0439
H 3.9897 0.2360 -0.3254
C 1.3165 -1.6993 -1.2646

Structure: CC(=O)N[C@@H]1CCCO[C@H](OCc2ccccc2)C[C@H]1CCO

24
C8H12N2O2
C 0.4518 -1.1982 -2.2892
C -0.9230 1.8279 1.3370
H 1.7214 -2.3533 -0.9773
C 1.3105 -0.0111 0.1707
H 0.0535 1.2140 -1.0058
O 2.2160 -0.3499 -0.8487
N -1.0145 0.6462 0.6600
H 0.5704 -0.3796 -3.0012
N 1.0421 -1.9586 1.9310
O -0.1205 2.6863 1.0159
H 1.7080 0.8711 0.6685
C -0.0837 0.3220 -0.3943
H -2.7161 1.3121 2.4500
H -1.3169 1.7958 3.4209
C -0.5962 -0.8274 -1.2448
H -2.2142 3.0170 2.5241
C 1.1893 -1.0965 1.1741
H 2.5746 -1.6320 -2.3510
H -1.5805 -0.0906 1.0438
H 0.1403 -2.0815 -2.8472
H -0.7949 -1.6915 -0.6025
C -1.8662 1.9888 2.5006
C 1.7863 -1.4694 -1.6215
H -1.5377 -0.5418 -1.7131

Structure: CC(=O)N[C@@H]1CCCO[C@@H]1C#N